Reaction enthalpies from bond strengths (computed, isolated molecules, 298.15 K, bond dissociation enthalpies in kcal/mol, ±0.5 kcal/mol)

CC(=O)C=CS(C)(=O)=O + chlorine, ClCl -> CS(=O)(=O)C=CCl + acetyl chloride, CC(=O)Cl
Broken: C-C in CC(=O)C=CS(C)(=O)=O 93.9, Cl-Cl in chlorine, ClCl 57.8
Formed: C-Cl in CS(=O)(=O)C=CCl 93.8, C-Cl in acetyl chloride, CC(=O)Cl 84.2
ΔH = 151.7 - 178.0 = -26.3 kcal/mol

CC(=O)CC=CCCO + water, O -> CC(=O)C(O)C=CCCO + hydrogen, [H][H]
Broken: C-H in CC(=O)CC=CCCO 82.9, O-H in water, O 118.6
Formed: C-O in CC(=O)C(O)C=CCCO 77.5, H-H in hydrogen, [H][H] 104.1
ΔH = 201.5 - 181.6 = 19.9 kcal/mol

CC(=O)CC=CCO + hydrogen bromide, Br -> OCC=CCBr + acetaldehyde, CC=O
Broken: C-C in CC(=O)CC=CCO 69.1, Br-H in hydrogen bromide, Br 87.2
Formed: C-Br in OCC=CCBr 56.3, C-H in acetaldehyde, CC=O 89.1
ΔH = 156.3 - 145.4 = 10.9 kcal/mol